## Enthalpies of isomers of C11H20N2 (calculated, isolated molecules, 298.15 K, from a machine-learned potential, ±0.6 kcal/mol)

isomer	enthalpy above the lowest of these (kcal/mol)
C1CN[C@@H]2CC[C@@H]3NCC[C@@H]3[C@H]2C1	5.9
CC(C)(C)CC(C)(C)c1c[nH]cn1	0.0
CC(C)(C)c1cc(C(C)(C)C)[nH]n1	4.2